## Reaction thermochemistry (calculated, isolated molecules, 298.15 K, ±1.8 to 4 kJ/mol)

reaction: reaction enthalpy (kJ/mol)
- NCCNC(=O)c1cccc(C(F)(F)F)c1 + nitric acid, O[N+](=O)[O-] = NCCNC(=O)c1cccc(C(F)(F)F)c1[N+](=O)[O-] + water, O: -82
- NCCNC(=O)c1cccc(C(F)(F)F)c1 + water, O = NCCN + O=C(O)c1cccc(C(F)(F)F)c1: 31
- C#CC(O)C(=O)Cc1ccc(F)cc1 + methanol, CO = C#CC(O)C(O)(Cc1ccc(F)cc1)OC: -43
- C#CC(O)C(=O)Cc1ccc(F)cc1 + hydrogen, [H][H] = C=CC(O)C(=O)Cc1ccc(F)cc1: -179
- COc1ccc(NCC(=O)O)cc1 + methylamine, CN = CNC(=O)CNc1ccc(OC)cc1 + water, O: -37
- COc1ccc(NCC(=O)O)cc1 + chlorine, ClCl = COc1ccc(NCC(=O)O)cc1Cl + hydrogen chloride, Cl: -112
- O=C(O)CC(c1ccccc1)c1ccco1 + nitric acid, O[N+](=O)[O-] = O=C(O)CC(c1ccccc1)c1ccc([N+](=O)[O-])o1 + water, O: -109
- O=C(O)CC(c1ccccc1)c1ccco1 + methane, C = acetic acid, CC(=O)O + CC(c1ccccc1)c1ccco1: 11
- OC=CCBr + water, O = OCC(O)CBr: -36
- OC=CCBr + water, O = OC(O)CCBr: -64
- O=[N+]([O-])c1ccc(C=CCF)cc1 + methane, C = C=CCF + Cc1ccc([N+](=O)[O-])cc1: 26
- O=[N+]([O-])c1ccc(C=CCF)cc1 + water, O = O=[N+]([O-])c1ccc(C(O)CCF)cc1: -40
- C=CCS(=O)(=O)NCSC + bromine, BrBr = CSCNS(=O)(=O)CC(Br)CBr: -103
- C=CCS(=O)(=O)NCSC + methane, C = propene, C=CC + CSCNS(C)(=O)=O: 14
- CP(C)C(O)(C#N)CC(N)=O + water, O = CP(C)C(O)(CC(N)=O)C(N)=O: -102
- CP(C)C(O)(C#N)CC(N)=O + methane, C = hydrogen cyanide, C#N + CP(C)C(C)(O)CC(N)=O: 25